**Bond strengths (calculated, gas phase, 298.15 K, ±2 kJ/mol)**

**CC(C)CNC(=O)C(N)[N+](=O)[O-]**

| bond | radicals formed | bond dissociation enthalpy (kJ/mol) |
| --- | --- | --- |
| N-H | CC(C)C[N]C(=O)C(N)[N+](=O)[O-] + hydrogen atom ([H]) | 458.9 |
| N-H | CC(C)CNC(=O)C([NH])[N+](=O)[O-] + hydrogen atom ([H]) | 447.3 |
| C-H | [CH2]C(C)CNC(=O)C(N)[N+](=O)[O-] + hydrogen atom ([H]) | 433.0 |
| C-N | CC(C)C[NH] + NC([C]=O)[N+](=O)[O-] | 432.2 |
| C-N | [CH2]C(C)C + [NH]C(=O)C(N)[N+](=O)[O-] | 423.4 |
| C-H | C[C](C)CNC(=O)C(N)[N+](=O)[O-] + hydrogen atom ([H]) | 409.2 |
| C-H | CC(C)[CH]NC(=O)C(N)[N+](=O)[O-] + hydrogen atom ([H]) | 401.5 |
| C-C | methyl radical ([CH3]) + C[CH]CNC(=O)C(N)[N+](=O)[O-] | 377.7 |
| C-N | CC(C)CNC(=O)[CH][N+](=O)[O-] + amino radical ([NH2]) | 367.9 |
| C-C | isopropyl radical (C[CH]C) + [CH2]NC(=O)C(N)[N+](=O)[O-] | 349.3 |
| C-H | CC(C)CNC(=O)[C](N)[N+](=O)[O-] + hydrogen atom ([H]) | 319.3 |
| C-C | CC(C)CN[C]=O + N[CH][N+](=O)[O-] | 303.3 |
| C-N | CC(C)CNC(=O)[CH]N + O=[N+][O-] | 214.4 |

**CC(N)C(=O)NCBr**

| bond | radicals formed | bond dissociation enthalpy (kJ/mol) |
| --- | --- | --- |
| N-H | CC(N)C(=O)[N]CBr + hydrogen atom ([H]) | 463.4 |
| C-H | [CH2]C(N)C(=O)NCBr + hydrogen atom ([H]) | 428.6 |
| N-H | CC([NH])C(=O)NCBr + hydrogen atom ([H]) | 422.0 |
| C-N | CC(N)C([NH])=O + [CH2]Br | 411.7 |
| C-N | CC(N)[C]=O + [NH]CBr | 411.3 |
| C-H | CC(N)C(=O)N[CH]Br + hydrogen atom ([H]) | 400.7 |
| C-C | C[CH]N + O=[C]NCBr | 354.8 |
| C-N | C[CH]C(=O)NCBr + amino radical ([NH2]) | 343.9 |
| C-H | C[C](N)C(=O)NCBr + hydrogen atom ([H]) | 342.2 |
| C-C | methyl radical ([CH3]) + N[CH]C(=O)NCBr | 326.4 |
| C-Br | [CH2]NC(=O)C(C)N + bromine atom ([Br]) | 269.5 |

**CC(N)C(=O)NCC(=O)O**

| bond | radicals formed | bond dissociation enthalpy (kJ/mol) |
| --- | --- | --- |
| N-H | CC(N)C(=O)[N]CC(=O)O + hydrogen atom ([H]) | 468.3 |
| O-H | CC(N)C(=O)NCC([O])=O + hydrogen atom ([H]) | 463.6 |
| C-O | CC(N)C(=O)NC[C]=O + hydroxyl radical ([OH]) | 460.1 |
| C-H | [CH2]C(N)C(=O)NCC(=O)O + hydrogen atom ([H]) | 429.0 |
| N-H | CC([NH])C(=O)NCC(=O)O + hydrogen atom ([H]) | 422.6 |
| C-N | CC(N)[C]=O + [NH]CC(=O)O | 411.3 |
| C-N | CC(N)C([NH])=O + [CH2]C(=O)O | 393.3 |
| C-C | [CH2]NC(=O)C(C)N + O=[C]O | 358.2 |
| C-H | C[C](N)C(=O)NCC(=O)O + hydrogen atom ([H]) | 353.1 |
| C-H | CC(N)C(=O)N[CH]C(=O)O + hydrogen atom ([H]) | 350.2 |
| C-C | C[CH]N + O=[C]NCC(=O)O | 349.7 |
| C-N | C[CH]C(=O)NCC(=O)O + amino radical ([NH2]) | 343.7 |
| C-C | methyl radical ([CH3]) + N[CH]C(=O)NCC(=O)O | 326.3 |